Conformers of CC(C)(C)[C@H](O)Cc1cnccn1 (computed, gas phase, atoms numbered as in the SMILES, hydrogens last, ±0.4 kJ/mol):

conformer: shape | relative energy (kJ/mol)
1: C1-C2-C5-O6 -53°; C2-C5-O6-H24 -172°; C2-C5-C7-C8 -168°; C5-C7-C8-C9 131°; hydrogen bond O6-H···N13 2.00 Å | 0.0
2: C1-C2-C5-O6 -179°; C2-C5-O6-H24 -94°; C2-C5-C7-C8 65°; C5-C7-C8-C9 -127°; hydrogen bond O6-H···N13 1.99 Å | 5.4
3: C1-C2-C5-O6 -174°; C2-C5-O6-H24 70°; C2-C5-C7-C8 -169°; C5-C7-C8-C9 -98° | 8.5
4: C1-C2-C5-O6 175°; C2-C5-O6-H24 56°; C2-C5-C7-C8 60°; C5-C7-C8-C9 68° | 14.9